Conformers of C[C@H](CN)[C@@H](C)n1nnc(F)n1, computed (isolated molecules, atoms numbered as in the SMILES, hydrogens last, ±0.1 kcal/mol):

conformer: shape | ΔE (kcal/mol)
1: C1-C2-C3-N4 179°; C2-C3-N4-H19 87°; C1-C2-C5-C6 -54°; C2-C5-N7-N8 97° | 0.00
2: C1-C2-C3-N4 -68°; C2-C3-N4-H19 -171°; C1-C2-C5-C6 180°; C2-C5-N7-N8 117° | 0.30
3: C1-C2-C3-N4 -69°; C2-C3-N4-H19 -171°; C1-C2-C5-C6 179°; C2-C5-N7-N8 -62° | 1.17
4: C1-C2-C3-N4 178°; C2-C3-N4-H19 69°; C1-C2-C5-C6 -52°; C2-C5-N7-N8 102° | 1.31
5: C1-C2-C3-N4 -65°; C2-C3-N4-H19 -64°; C1-C2-C5-C6 -178°; C2-C5-N7-N8 117° | 1.96